## Calculated enthalpies of homolysis (isolated molecules, 298.15 K, ±0.6 kcal/mol)

### C=COC(C=C)Cc1ccccc1

bond: radicals formed | enthalpy of homolysis (kcal/mol)
- C-H: [CH]=COC(C=C)Cc1ccccc1 + hydrogen atom ([H]) | 113.0
- C-H: C=COC(C=C)Cc1cc[c]cc1 + hydrogen atom ([H]) | 112.9
- C-H: C=COC(C=C)Cc1c[c]ccc1 + hydrogen atom ([H]) | 112.6
- C-H: C=COC(C=C)Cc1[c]cccc1 + hydrogen atom ([H]) | 112.4
- C-H: [CH]=CC(Cc1ccccc1)OC=C + hydrogen atom ([H]) | 111.5
- C-H: C=[C]OC(C=C)Cc1ccccc1 + hydrogen atom ([H]) | 108.9
- C-H: C=[C]C(Cc1ccccc1)OC=C + hydrogen atom ([H]) | 108.9
- C-C: [CH2]C(C=C)OC=C + phenyl radical ([c]1ccccc1) | 104.3
- C-O: vinyl radical ([CH]=C) + C=CC([O])Cc1ccccc1 | 101.1
- C-C: C=CO[CH]Cc1ccccc1 + vinyl radical ([CH]=C) | 98.1
- C-H: C=COC([CH]c1ccccc1)C=C + hydrogen atom ([H]) | 89.1
- C-H: C=CO[C](C=C)Cc1ccccc1 + hydrogen atom ([H]) | 84.3
- C-C: C=C[CH]OC=C + benzyl radical ([CH2]c1ccccc1) | 61.9
- C-O: C=C[O] + C=C[CH]Cc1ccccc1 | 52.3

### COC(=O)CC(=O)N(C)C

- C-O: methoxy radical (C[O]) + CN(C)C(=O)C[C]=O | 100.2
- C-H: [CH2]OC(=O)CC(=O)N(C)C + hydrogen atom ([H]) | 99.7
- C-H: COC(=O)[CH]C(=O)N(C)C + hydrogen atom ([H]) | 94.7
- C-H: [CH2]N(C)C(=O)CC(=O)OC + hydrogen atom ([H]) | 93.2
- C-N: COC(=O)C[C]=O + C[N]C | 91.7
- C-N: C[N]C(=O)CC(=O)OC + methyl radical ([CH3]) | 89.5
- C-C: CO[C]=O + [CH2]C(=O)N(C)C | 89.4
- C-O: methyl radical ([CH3]) + CN(C)C(=O)CC([O])=O | 88.3
- C-C: [CH2]C(=O)OC + CN(C)[C]=O | 80.1

### CC(=O)Nc1cccc(C(=O)NCC(C)(C)C)c1

- C-H: CC(=O)Nc1[c]ccc(C(=O)NCC(C)(C)C)c1 + hydrogen atom ([H]) | 113.1
- C-H: CC(=O)Nc1c[c]cc(C(=O)NCC(C)(C)C)c1 + hydrogen atom ([H]) | 112.8
- C-H: CC(=O)Nc1cc[c]c(C(=O)NCC(C)(C)C)c1 + hydrogen atom ([H]) | 111.5
- C-N: CC([NH])=O + CC(C)(C)CNC(=O)c1c[c]ccc1 | 110.7
- C-H: CC(=O)Nc1[c]c(C(=O)NCC(C)(C)C)ccc1 + hydrogen atom ([H]) | 109.9
- N-H: CC(=O)Nc1cccc(C(=O)[N]CC(C)(C)C)c1 + hydrogen atom ([H]) | 106.1
- C-H: [CH2]C(C)(C)CNC(=O)c1cccc(NC(C)=O)c1 + hydrogen atom ([H]) | 102.6
- C-C: CC(=O)Nc1c[c]ccc1 + CC(C)(C)CN[C]=O | 102.1
- C-H: [CH2]C(=O)Nc1cccc(C(=O)NCC(C)(C)C)c1 + hydrogen atom ([H]) | 97.9
- C-N: CC(=O)Nc1cccc([C]=O)c1 + CC(C)(C)C[NH] | 97.2
- N-H: CC(=O)[N]c1cccc(C(=O)NCC(C)(C)C)c1 + hydrogen atom ([H]) | 96.8
- C-N: CC(=O)Nc1cccc(C([NH])=O)c1 + [CH2]C(C)(C)C | 96.7
- C-H: CC(=O)Nc1cccc(C(=O)N[CH]C(C)(C)C)c1 + hydrogen atom ([H]) | 94.2
- C-C: C[C](C)CNC(=O)c1cccc(NC(C)=O)c1 + methyl radical ([CH3]) | 88.6
- C-C: methyl radical ([CH3]) + CC(C)(C)CNC(=O)c1cccc(N[C]=O)c1 | 88.4
- C-N: acetyl radical (C[C]=O) + CC(C)(C)CNC(=O)c1cccc([NH])c1 | 83.9
- C-C: [CH2]NC(=O)c1cccc(NC(C)=O)c1 + tert-butyl radical (C[C](C)C) | 81.1